## Calculated bonds broken and formed (gas phase, 298.15 K, bond dissociation enthalpies in kJ/mol, ±2 kJ/mol)

O=CCC=CC(=O)CO + CCl -> CCC=CC(=O)CO + O=CCl; broken C-C in O=CCC=CC(=O)CO 272.5, C-Cl in CCl 349.7; formed C-C in CCC=CC(=O)CO 304.4, C-Cl in O=CCl 347.1; ΔH 622.2 - 651.5 = -29.3 kJ/mol